**Conformers of CC(=O)NCC(=O)/C=C(\O)[C@@H]1CO1 (computed, gas phase, atoms numbered as in the SMILES, hydrogens last, machine-learned potential, ±0.4 kJ/mol)**

| conformer | shape | energy above the lowest (kJ/mol) |
| --- | --- | --- |
| 1 | C1-C2-N4-C5 178°; C2-N4-C5-C6 -179°; N4-C5-C6-O7 0°; C5-C6-C8-C9 -180°; C8-C9-O10-H21 0°; hydrogen bond O10-H···O7 1.68 Å | 0.0 |
| 2 | C1-C2-N4-C5 -176°; C2-N4-C5-C6 171°; N4-C5-C6-O7 2°; C5-C6-C8-C9 -180°; C8-C9-O10-H21 -1°; hydrogen bond O10-H···O7 1.68 Å | 0.2 |
| 3 | C1-C2-N4-C5 166°; C2-N4-C5-C6 -89°; N4-C5-C6-O7 -6°; C5-C6-C8-C9 -179°; C8-C9-O10-H21 0°; hydrogen bond O10-H···O7 1.68 Å | 6.3 |
| 4 | C1-C2-N4-C5 179°; C2-N4-C5-C6 -90°; N4-C5-C6-O7 -162°; C5-C6-C8-C9 177°; C8-C9-O10-H21 -1°; hydrogen bond O10-H···O7 1.65 Å | 7.6 |
| 5 | C1-C2-N4-C5 178°; C2-N4-C5-C6 80°; N4-C5-C6-O7 -175°; C5-C6-C8-C9 180°; C8-C9-O10-H21 0°; hydrogen bond O10-H···O7 1.64 Å | 11.3 |